## Effects of one substituent, computed (gas phase, 298.15 K, ±0.5 kcal/mol)

### Bond dissociation enthalpy

substituent,molecule,product,bond dissociation enthalpy (kcal/mol)
hydroxy,O=C(NC(O)Br)c1ccccc1,O=C(NC(O)Br)c1c[c]ccc1 + [H],113.2
mercapto,O=C(NC(S)Br)c1ccccc1,O=C(NC(S)Br)c1c[c]ccc1 + [H],113.1
bromo,O=C(NC(Br)Br)c1ccccc1,O=C(NC(Br)Br)c1c[c]ccc1 + [H],113.1
benzyl,O=C(NC(Br)Cc1ccccc1)c1ccccc1,O=C(NC(Br)Cc1ccccc1)c1c[c]ccc1 + [H],112.9
acetoxy,CC(=O)OC(Br)NC(=O)c1ccccc1,CC(=O)OC(Br)NC(=O)c1c[c]ccc1 + [H],113.0
carbamoyl,NC(=O)C(Br)NC(=O)c1ccccc1,NC(=O)C(Br)NC(=O)c1c[c]ccc1 + [H],113.0
acetyl,CC(=O)C(Br)NC(=O)c1ccccc1,CC(=O)C(Br)NC(=O)c1c[c]ccc1 + [H],112.9
amino,NC(Br)NC(=O)c1ccccc1,NC(Br)NC(=O)c1c[c]ccc1 + [H],113.0
trifluoromethyl,O=C(NC(Br)C(F)(F)F)c1ccccc1,O=C(NC(Br)C(F)(F)F)c1c[c]ccc1 + [H],113.2
methoxycarbonyl,COC(=O)C(Br)NC(=O)c1ccccc1,COC(=O)C(Br)NC(=O)c1c[c]ccc1 + [H],113.0
fluoro,O=C(NC(F)Br)c1ccccc1,O=C(NC(F)Br)c1c[c]ccc1 + [H],113.1
cyclopropyl,O=C(NC(Br)C1CC1)c1ccccc1,O=C(NC(Br)C1CC1)c1c[c]ccc1 + [H],112.9

substituent,molecule,product,bond dissociation enthalpy (kcal/mol)
methylthio,CSCCCF,CSC[CH]CF + [H],99.0
H,CCCF,C[CH]CF + [H],99.7
ethynyl,C#CCCCF,C#CC[CH]CF + [H],101.6
methoxycarbonyl,COC(=O)CCCF,COC(=O)C[CH]CF + [H],100.9
chloro,FCCCCl,FC[CH]CCl + [H],99.9
fluoro,FCCCF,FC[CH]CF + [H],102.0
dimethylamino,CN(C)CCCF,CN(C)C[CH]CF + [H],100.1
mercapto,FCCCS,FC[CH]CS + [H],99.3
vinyl,C=CCCCF,C=CC[CH]CF + [H],100.5
cyclobutyl,FCCCC1CCC1,FC[CH]CC1CCC1 + [H],100.0
cyclopropyl,FCCCC1CC1,FC[CH]CC1CC1 + [H],100.0
fluoromethyl,FCCCCF,FC[CH]CCF + [H],100.7

### Deprotonation enthalpy

substituent,molecule,product,deprotonation enthalpy (kcal/mol)
fluoro,O=[N+]([O-])CNc1cccc(F)c1,O=[N+]([O-])C[N-]c1cccc(F)c1,344.9
chloro,O=[N+]([O-])CNc1cccc(Cl)c1,O=[N+]([O-])C[N-]c1cccc(Cl)c1,343.5
isopropyl,CC(C)c1cccc(NC[N+](=O)[O-])c1,CC(C)c1cccc([N-]C[N+](=O)[O-])c1,349.5
phenyl,O=[N+]([O-])CNc1cccc(-c2ccccc2)c1,O=[N+]([O-])C[N-]c1cccc(-c2ccccc2)c1,347.1
hydroxy,O=[N+]([O-])CNc1cccc(O)c1,O=[N+]([O-])C[N-]c1cccc(O)c1,347.5
acetyl,CC(=O)c1cccc(NC[N+](=O)[O-])c1,CC(=O)c1cccc([N-]C[N+](=O)[O-])c1,343.3
ethyl,CCc1cccc(NC[N+](=O)[O-])c1,CCc1cccc([N-]C[N+](=O)[O-])c1,349.7
bromo,O=[N+]([O-])CNc1cccc(Br)c1,O=[N+]([O-])C[N-]c1cccc(Br)c1,342.9
amino,Nc1cccc(NC[N+](=O)[O-])c1,Nc1cccc([N-]C[N+](=O)[O-])c1,350.5
aminomethyl,NCc1cccc(NC[N+](=O)[O-])c1,NCc1cccc([N-]C[N+](=O)[O-])c1,347.8
formyl,O=Cc1cccc(NC[N+](=O)[O-])c1,O=Cc1cccc([N-]C[N+](=O)[O-])c1,341.5
methylsulfonyl,CS(=O)(=O)c1cccc(NC[N+](=O)[O-])c1,CS(=O)(=O)c1cccc([N-]C[N+](=O)[O-])c1,338.3